**Conformers of CC(=O)NC(CO)CO, computed (isolated molecules, atoms numbered as in the SMILES, hydrogens last, ±0.1 kcal/mol)**

conformer,shape,energy above the lowest (kcal/mol)
1,C1-C2-N4-C5 179°; C2-N4-C5-C6 79°; N4-C5-C6-O7 64°; C5-C6-O7-H17 -78°; N4-C5-C8-O9 -51°; hydrogen bond O9-H···O7 2.06 Å,0.00
2,C1-C2-N4-C5 178°; C2-N4-C5-C6 -75°; N4-C5-C6-O7 -69°; C5-C6-O7-H17 173°; N4-C5-C8-O9 49°; hydrogen bond O9-H···O7 2.00 Å,0.33
3,C1-C2-N4-C5 169°; C2-N4-C5-C6 -74°; N4-C5-C6-O7 -62°; C5-C6-O7-H17 171°; N4-C5-C8-O9 -88°; hydrogen bond O9-H···O3 1.82 Å,0.86
4,C1-C2-N4-C5 -177°; C2-N4-C5-C6 74°; N4-C5-C6-O7 62°; C5-C6-O7-H17 -83°; N4-C5-C8-O9 88°; hydrogen bond O9-H···O3 1.84 Å,1.75
5,C1-C2-N4-C5 169°; C2-N4-C5-C6 -160°; N4-C5-C6-O7 51°; C5-C6-O7-H17 68°; N4-C5-C8-O9 59°,2.73